Conformers (computed, gas phase, atoms numbered as in the SMILES, hydrogens last, from a machine-learned potential, ±0.004 eV)

Cc1c(F)cccc1C(=O)C(F)F:

conformer	shape	ΔE (eV)
1	C7-C8-C9-O10 -162°; C8-C9-C11-F12 48°	0.000
2	C7-C8-C9-O10 -39°; C8-C9-C11-F12 102°	0.108
3	C7-C8-C9-O10 -39°; C8-C9-C11-F12 -33°	0.137
4	C7-C8-C9-O10 36°; C8-C9-C11-F12 -118°	0.175

Cc1c(N(C)C)ncc(O)c1/C(O)=C(/c1nnno1)C(C)(C)C:

conformer	shape	ΔE (eV)
1	C2-C3-N4-C5 162°; C8-C9-O10-H34 179°; C9-C11-C12-O13 -105°; C11-C12-O13-H35 180°; C12-C14-C15-N16 -11°; hydrogen bond O13-H···N16 1.69 Å	0.000
2	C2-C3-N4-C5 -161°; C8-C9-O10-H34 -177°; C9-C11-C12-O13 -92°; C11-C12-O13-H35 179°; C12-C14-C15-N16 -3°; hydrogen bond O13-H···N16 1.68 Å	0.016
3	C2-C3-N4-C5 -162°; C8-C9-O10-H34 7°; C9-C11-C12-O13 100°; C11-C12-O13-H35 -179°; C12-C14-C15-N16 8°; hydrogen bond O13-H···N16 1.68 Å	0.017

Cc1c(N(C)C)ncc(O)c1/C(O)=C(\c1nnno1)C(C)(C)C:

conformer	shape	ΔE (eV)
1	C2-C3-N4-C5 -162°; C8-C9-O10-H34 125°; C9-C11-C12-O13 -97°; C11-C12-O13-H35 7°; C12-C14-C15-N16 -64°; hydrogen bond O10-H···N16 2.01 Å	0.000
2	C2-C3-N4-C5 -163°; C8-C9-O10-H34 4°; C9-C11-C12-O13 -85°; C11-C12-O13-H35 5°; C12-C14-C15-N16 73°	0.090
3	C2-C3-N4-C5 -163°; C8-C9-O10-H34 9°; C9-C11-C12-O13 -74°; C11-C12-O13-H35 8°; C12-C14-C15-N16 -66°	0.106
4	C2-C3-N4-C5 68°; C8-C9-O10-H34 -2°; C9-C11-C12-O13 108°; C11-C12-O13-H35 -6°; C12-C14-C15-N16 -61°	0.131

Cc1c(N(N)CC(F)(F)F)ccc2nncnc12:

conformer	shape	ΔE (eV)
1	C2-C3-N4-N5 -160°; C3-N4-N5-H22 -100°; C3-N4-C6-C7 -151°; N4-C6-C7-F8 60°	0.000
2	C2-C3-N4-N5 154°; C3-N4-N5-H22 -134°; C3-N4-C6-C7 -69°; N4-C6-C7-F8 -57°	0.015
3	C2-C3-N4-N5 153°; C3-N4-N5-H22 -62°; C3-N4-C6-C7 -66°; N4-C6-C7-F8 69°	0.015
4	C2-C3-N4-N5 -66°; C3-N4-N5-H22 -90°; C3-N4-C6-C7 -148°; N4-C6-C7-F8 -62°	0.067
5	C2-C3-N4-N5 -161°; C3-N4-N5-H22 63°; C3-N4-C6-C7 -152°; N4-C6-C7-F8 -58°	0.076

Cc1c(N)c2c(c(S(C)(=O)=O)c1[N+](=O)[O-])CCC2:

conformer	shape	ΔE (eV)
1	C2-C3-N4-H22 -162°; C6-C7-S8-C9 94°; C7-C12-N13-O14 70°	0.000
2	C2-C3-N4-H22 -27°; C6-C7-S8-C9 94°; C7-C12-N13-O14 -110°	0.028
3	C2-C3-N4-H22 22°; C6-C7-S8-C9 94°; C7-C12-N13-O14 -108°	0.038

Cc1c(N)cc2c(C=O)c[nH]c2c1C#C[C@]1(C(C)C)CC[C@H]1NO:

conformer	shape	ΔE (eV)
1	C2-C3-N4-H28 -164°; C6-C7-C8-O9 0°; C15-C16-C17-C18 58°; C21-C22-N23-O24 -81°; C22-N23-O24-H47 125°	0.000
2	C2-C3-N4-H28 164°; C6-C7-C8-O9 1°; C15-C16-C17-C18 60°; C21-C22-N23-O24 -164°; C22-N23-O24-H47 -118°	0.016
3	C2-C3-N4-H28 164°; C6-C7-C8-O9 0°; C15-C16-C17-C18 57°; C21-C22-N23-O24 34°; C22-N23-O24-H47 125°	0.036
4	C2-C3-N4-H28 -36°; C6-C7-C8-O9 0°; C15-C16-C17-C18 61°; C21-C22-N23-O24 -66°; C22-N23-O24-H47 -123°	0.049
5	C2-C3-N4-H28 -36°; C6-C7-C8-O9 0°; C15-C16-C17-C18 -54°; C21-C22-N23-O24 -169°; C22-N23-O24-H47 -125°	0.075